Calculated geometry and vibrations of O=C[C@@H]1CCC[C@H](CO)[C@@H]1O, C8H14O3 (gas phase, Å, at the energy minimum)

25
O=C[C@@H]1CCC[C@H](CO)[C@@H]1O
C 0.5117 -0.6666 -0.5042
H -0.5992 -1.4722 1.0979
H -0.4717 1.9025 -0.9854
O 0.6956 -0.2912 -3.2778
C -1.5835 1.0610 0.6537
H 0.4101 1.3824 1.4016
C -0.3724 0.6267 1.4711
H -1.4970 -0.9526 -1.1987
H -1.9473 2.0287 1.0005
H -1.2653 0.0949 -3.4366
C 1.3739 -1.1802 1.8133
C -1.2374 1.1402 -0.8288
H 0.8032 -1.6698 -0.8340
H -2.3987 0.3442 0.7929
H 1.0437 -1.3857 2.8317
C -0.6974 -0.2099 -1.3173
O 1.6117 0.2221 -0.6939
C -0.4019 -0.1373 -2.7880
O 2.4067 -0.2224 1.9204
H 1.7547 -2.1186 1.3919
H -2.1116 1.4243 -1.4179
H 1.8422 0.1638 -1.6280
C 0.1816 -0.7100 0.9840
H -0.6350 0.5404 2.5268
H 2.5833 0.0851 1.0249

Frequencies (harmonic, cm-1): 94, 102, 132, 158, 188, 256, 285, 304, 313, 343, 361, 462, 488, 537, 584, 608, 698, 741, 792, 846, 872, 903, 934, 951, 974, 992, 1004, 1035, 1071, 1098, 1134, 1150, 1158, 1175, 1223, 1253, 1265, 1290, 1302, 1314, 1336, 1362, 1379, 1385, 1389, 1399, 1413, 1423, 1448, 1464, 1489, 1494, 1504, 1515, 1761, 2936, 2986, 3001, 3001, 3016, 3018, 3038, 3050, 3079, 3080, 3088, 3103, 3765, 3777
Zero-point energy: 137.4 kcal/mol
Entropy at 298.15 K (vibrations below 60 cm^-1 counted as 60): 417.6 J/(mol K)
Rotational constants (GHz): 1.656, 0.891, 0.664